## Conformers (calculated, isolated molecules, atoms numbered as in the SMILES, hydrogens last, from a machine-learned potential, ±0.4 kJ/mol)

### FC(F)(F)C/C=N\Cc1ccccc1

| conformer | shape | ΔE (kJ/mol) |
| --- | --- | --- |
| 1 | F1-C2-C5-C6 61°; C2-C5-C6-N7 -156°; C6-N7-C8-C9 -72°; N7-C8-C9-C10 132° | 0.0 |
| 2 | F1-C2-C5-C6 -177°; C2-C5-C6-N7 -118°; C6-N7-C8-C9 -81°; N7-C8-C9-C10 141° | 1.1 |
| 3 | F1-C2-C5-C6 -61°; C2-C5-C6-N7 177°; C6-N7-C8-C9 179°; N7-C8-C9-C10 -25° | 1.2 |
| 4 | F1-C2-C5-C6 -59°; C2-C5-C6-N7 -134°; C6-N7-C8-C9 77°; N7-C8-C9-C10 -147° | 1.9 |
| 5 | F1-C2-C5-C6 60°; C2-C5-C6-N7 133°; C6-N7-C8-C9 -98°; N7-C8-C9-C10 117° | 3.1 |

### COc1c[nH]c(S(=O)(=O)N[C@@H]2C[C@@H]3CCCCO[C@@H]3N2)c1

| conformer | shape | ΔE (kJ/mol) |
| --- | --- | --- |
| 1 | C1-O2-C3-C4 178°; N5-C6-S7-O8 146°; C6-S7-N10-C11 68°; S7-N10-C11-C12 -80°; hydrogen bond N10-H···O18 2.20 Å | 0.0 |
| 2 | C1-O2-C3-C4 3°; N5-C6-S7-O8 -30°; C6-S7-N10-C11 72°; S7-N10-C11-C12 -84°; hydrogen bond N10-H···O18 2.20 Å | 2.6 |
| 3 | C1-O2-C3-C4 177°; N5-C6-S7-O8 -31°; C6-S7-N10-C11 71°; S7-N10-C11-C12 -85°; hydrogen bond N10-H···O18 2.20 Å | 4.2 |
| 4 | C1-O2-C3-C4 -179°; N5-C6-S7-O8 146°; C6-S7-N10-C11 62°; S7-N10-C11-C12 -166° | 6.7 |
| 5 | C1-O2-C3-C4 -1°; N5-C6-S7-O8 161°; C6-S7-N10-C11 -57°; S7-N10-C11-C12 -153° | 8.9 |

### COc1c[nH]c(S(=O)(=O)N[C@@H]2C[C@H]3CCCCO[C@@H]3N2)c1

| conformer | shape | ΔE (kJ/mol) |
| --- | --- | --- |
| 1 | C1-O2-C3-C4 179°; N5-C6-S7-O8 -164°; C6-S7-N10-C11 61°; S7-N10-C11-C12 -92° | 0.0 |
| 2 | C1-O2-C3-C4 -177°; N5-C6-S7-O8 -17°; C6-S7-N10-C11 -53°; S7-N10-C11-C12 -155° | 0.9 |
| 3 | C1-O2-C3-C4 -180°; N5-C6-S7-O8 165°; C6-S7-N10-C11 -52°; S7-N10-C11-C12 -153° | 0.9 |
| 4 | C1-O2-C3-C4 -1°; N5-C6-S7-O8 125°; C6-S7-N10-C11 77°; S7-N10-C11-C12 -127° | 9.1 |
| 5 | C1-O2-C3-C4 -180°; N5-C6-S7-O8 -25°; C6-S7-N10-C11 67°; S7-N10-C11-C12 -87° | 11.3 |

### COc1c[nH]c(S(=O)(=O)N[C@@H]2C[C@H]3CCCCO[C@H]3N2)c1

| conformer | shape | ΔE (kJ/mol) |
| --- | --- | --- |
| 1 | C1-O2-C3-C4 -1°; N5-C6-S7-O8 128°; C6-S7-N10-C11 78°; S7-N10-C11-C12 -166° | 0.0 |
| 2 | C1-O2-C3-C4 -1°; N5-C6-S7-O8 149°; C6-S7-N10-C11 55°; S7-N10-C11-C12 -88° | 0.9 |
| 3 | C1-O2-C3-C4 179°; N5-C6-S7-O8 152°; C6-S7-N10-C11 62°; S7-N10-C11-C12 -81° | 11.1 |
| 4 | C1-O2-C3-C4 178°; N5-C6-S7-O8 -31°; C6-S7-N10-C11 -156°; S7-N10-C11-C12 -69° | 15.6 |
| 5 | C1-O2-C3-C4 -179°; N5-C6-S7-O8 161°; C6-S7-N10-C11 -84°; S7-N10-C11-C12 -80° | 16.2 |

### C/C(=C/c1ccc([N+](=O)[O-])cc1)[S@@](C)=O

| conformer | shape | ΔE (kJ/mol) |
| --- | --- | --- |
| 1 | C2-C3-C4-C5 -131°; C6-C7-N8-O9 1°; C1-C2-S13-C14 -91° | 0.0 |
| 2 | C2-C3-C4-C5 47°; C6-C7-N8-O9 179°; C1-C2-S13-C14 -100° | 0.2 |
| 3 | C2-C3-C4-C5 88°; C6-C7-N8-O9 0°; C1-C2-S13-C14 74° | 14.2 |
| 4 | C2-C3-C4-C5 -93°; C6-C7-N8-O9 1°; C1-C2-S13-C14 85° | 14.3 |

### C/C(=C\c1ccc([N+](=O)[O-])cc1)[S@@](C)=O

| conformer | shape | ΔE (kJ/mol) |
| --- | --- | --- |
| 1 | C2-C3-C4-C5 149°; C6-C7-N8-O9 179°; C1-C2-S13-C14 70° | 0.0 |
| 2 | C2-C3-C4-C5 -147°; C6-C7-N8-O9 1°; C1-C2-S13-C14 75° | 2.9 |
| 3 | C2-C3-C4-C5 146°; C6-C7-N8-O9 180°; C1-C2-S13-C14 -79° | 8.1 |